Computed enthalpies of isomers of C2H4F3OP (isolated molecules, 298.15 K, machine-learned potential, ±0.3 kcal/mol)

isomer: relative enthalpy (kcal/mol)
C[P@H]OC(F)(F)F: 0.0
FC(F)(F)OCP: 20.2